Computed conformers (gas phase, atoms numbered as in the SMILES, hydrogens last, ±0.1 kcal/mol)

**CSCC#CCC(C)C**

conformer	shape	energy above the lowest (kcal/mol)
1	C1-S2-C3-C4 -62°; C5-C6-C7-C8 -63°	0.00
2	C1-S2-C3-C4 -62°; C5-C6-C7-C8 59°	0.01
3	C1-S2-C3-C4 -60°; C5-C6-C7-C8 61°	0.11
4	C1-S2-C3-C4 60°; C5-C6-C7-C8 175°	0.15
5	C1-S2-C3-C4 -60°; C5-C6-C7-C8 175°	0.25

**CSCC#CCC(F)(F)F**

conformer	shape	energy above the lowest (kcal/mol)
1	C1-S2-C3-C4 -60°; C5-C6-C7-F8 -60°	0.00
2	C1-S2-C3-C4 180°; C5-C6-C7-F8 -60°	1.53

**CSCC#CCC1CC1**

conformer	shape	energy above the lowest (kcal/mol)
1	C1-S2-C3-C4 -62°; C5-C6-C7-C8 35°	0.00
2	C1-S2-C3-C4 -60°; C5-C6-C7-C8 -35°	0.12
3	C1-S2-C3-C4 58°; C5-C6-C7-C8 -37°	0.20
4	C1-S2-C3-C4 59°; C5-C6-C7-C8 153°	0.34
5	C1-S2-C3-C4 59°; C5-C6-C7-C8 -153°	0.69

**CSCC#CCN(C)C**

conformer	shape	energy above the lowest (kcal/mol)
1	C1-S2-C3-C4 62°; C5-C6-N7-C8 62°	0.00
2	C1-S2-C3-C4 -61°; C5-C6-N7-C8 63°	0.08
3	C1-S2-C3-C4 61°; C5-C6-N7-C8 -62°	0.14
4	C1-S2-C3-C4 60°; C5-C6-N7-C8 62°	0.31
5	C1-S2-C3-C4 -61°; C5-C6-N7-C8 61°	0.46

**CSCC#CCNC(C)=O**

conformer	shape	energy above the lowest (kcal/mol)
1	C1-S2-C3-C4 58°; C5-C6-N7-C8 -72°; C6-N7-C8-C9 169°	0.00
2	C1-S2-C3-C4 -61°; C5-C6-N7-C8 -180°; C6-N7-C8-C9 -180°	0.46
3	C1-S2-C3-C4 63°; C5-C6-N7-C8 -172°; C6-N7-C8-C9 -178°	0.47
4	C1-S2-C3-C4 61°; C5-C6-N7-C8 173°; C6-N7-C8-C9 179°	0.57
5	C1-S2-C3-C4 -61°; C5-C6-N7-C8 -171°; C6-N7-C8-C9 -178°	0.82

**CSCC#CCO**

conformer	shape	energy above the lowest (kcal/mol)
1	C1-S2-C3-C4 -61°; C5-C6-O7-H15 -53°	0.00
2	C1-S2-C3-C4 -62°; C5-C6-O7-H15 50°	0.26
3	C1-S2-C3-C4 179°; C5-C6-O7-H15 50°	1.25
4	C1-S2-C3-C4 61°; C5-C6-O7-H15 -179°	1.57
5	C1-S2-C3-C4 180°; C5-C6-O7-H15 180°	3.04